# Isomers of C7H13O5P (computed, gas phase, 298.15 K, machine-learned potential, ±2 kJ/mol)

| isomer | relative enthalpy (kJ/mol) |
| --- | --- |
| CP(C)COC(=O)OCCC(=O)O | 0.0 |
| CC(=O)OCOC(=O)OCP(C)C | 33.4 |
| COC(=O)COC(=O)OCP(C)C | 54.7 |